**Computed bond strengths (isolated molecules, 298.15 K, some bonds left out, ±2 kJ/mol)**

**CCN(CCO)C(=O)O**

bond  radicals formed                             bond dissociation enthalpy (kJ/mol)
C-C   [CH2]N(CC)C(=O)O + [CH2]O                   343
C-C   methyl radical, [CH3] + [CH2]N(CCO)C(=O)O   350
C-N   ethyl radical, [CH2]C + O=C(O)[N]CCO        383
C-H   CCN(C[CH]O)C(=O)O + hydrogen atom, [H]      387
C-N   CC[N]C(=O)O + [CH2]CO                       390
C-H   CCN([CH]CO)C(=O)O + hydrogen atom, [H]      394
C-H   C[CH]N(CCO)C(=O)O + hydrogen atom, [H]      394
C-N   CC[N]CCO + O=[C]O                           401
C-O   [CH2]CN(CC)C(=O)O + hydroxyl radical, [OH]  403
C-H   [CH2]CN(CCO)C(=O)O + hydrogen atom, [H]     428
O-H   CCN(CC[O])C(=O)O + hydrogen atom, [H]       443
O-H   CCN(CCO)C([O])=O + hydrogen atom, [H]       456
C-O   CCN([C]=O)CCO + hydroxyl radical, [OH]      457

**CCN(CN)C(=O)O**

bond  radicals formed                           bond dissociation enthalpy (kJ/mol)
C-N   [CH2]N(CC)C(=O)O + amino radical, [NH2]   347
C-C   methyl radical, [CH3] + [CH2]N(CN)C(=O)O  347
C-N   CC[N]C(=O)O + [CH2]N                      367
C-N   ethyl radical, [CH2]C + NC[N]C(=O)O       385
C-H   CCN([CH]N)C(=O)O + hydrogen atom, [H]     390
C-H   C[CH]N(CN)C(=O)O + hydrogen atom, [H]     393
C-N   CC[N]CN + O=[C]O                          405
N-H   CCN(C[NH])C(=O)O + hydrogen atom, [H]     426
C-H   [CH2]CN(CN)C(=O)O + hydrogen atom, [H]    427
C-O   CCN([C]=O)CN + hydroxyl radical, [OH]     453
O-H   CCN(CN)C([O])=O + hydrogen atom, [H]      454

**CCNC(=O)O**

bond  radicals formed                       bond dissociation enthalpy (kJ/mol)
C-C   methyl radical, [CH3] + [CH2]NC(=O)O  353
C-H   C[CH]NC(=O)O + hydrogen atom, [H]     392
C-N   ethyl radical, [CH2]C + [NH]C(=O)O    406
C-N   CC[NH] + O=[C]O                       425
C-H   [CH2]CNC(=O)O + hydrogen atom, [H]    428
N-H   CC[N]C(=O)O + hydrogen atom, [H]      453
C-O   CCN[C]=O + hydroxyl radical, [OH]     457
O-H   CCNC([O])=O + hydrogen atom, [H]      461

**CN(C(=O)O)[Si](C)(C)C**

bond  radicals formed                                 bond dissociation enthalpy (kJ/mol)
C-N   methyl radical, [CH3] + C[Si](C)(C)[N]C(=O)O    386
C-H   [CH2]N(C(=O)O)[Si](C)(C)C + hydrogen atom, [H]  394
C-Si  CN(C(=O)O)[Si](C)C + methyl radical, [CH3]      394
C-H   [CH2][Si](C)(C)N(C)C(=O)O + hydrogen atom, [H]  424
C-N   C[N][Si](C)(C)C + O=[C]O                        444
O-H   CN(C([O])=O)[Si](C)(C)C + hydrogen atom, [H]    453
C-O   CN([C]=O)[Si](C)(C)C + hydroxyl radical, [OH]   454
N-Si  C[N]C(=O)O + C[Si](C)C                          470

**CN(C(=O)O)c1cccs1**

bond  radicals formed                             bond dissociation enthalpy (kJ/mol)
C-N   methyl radical, [CH3] + O=C(O)[N]c1cccs1    286
C-N   C[N]c1cccs1 + O=[C]O                        322
C-H   [CH2]N(C(=O)O)c1cccs1 + hydrogen atom, [H]  403
C-O   CN([C]=O)c1cccs1 + hydroxyl radical, [OH]   449
C-N   C[N]C(=O)O + [c]1cccs1                      451
C-H   CN(C(=O)O)c1c[c]cs1 + hydrogen atom, [H]    482
C-H   CN(C(=O)O)c1[c]ccs1 + hydrogen atom, [H]    483
C-H   CN(C(=O)O)c1cc[c]s1 + hydrogen atom, [H]    492

**CN(C)N(C(=O)O)C(=O)O**

bond  radicals formed                                bond dissociation enthalpy (kJ/mol)
C-N   methyl radical, [CH3] + C[N]N(C(=O)O)C(=O)O    312
C-N   CN(C)[N]C(=O)O + O=[C]O                        342
N-N   C[N]C + O=C(O)[N]C(=O)O                        343
C-H   [CH2]N(C)N(C(=O)O)C(=O)O + hydrogen atom, [H]  412
O-H   CN(C)N(C([O])=O)C(=O)O + hydrogen atom, [H]    446
C-O   CN(C)N([C]=O)C(=O)O + hydroxyl radical, [OH]   481

**CN(C)N(CCl)C(=O)O**

bond  radicals formed                             bond dissociation enthalpy (kJ/mol)
C-N   methyl radical, [CH3] + C[N]N(CCl)C(=O)O    279
C-N   CN(C)[N]C(=O)O + [CH2]Cl                    284
N-N   C[N]C + O=C(O)[N]CCl                        297
C-N   CN(C)[N]CCl + O=[C]O                        327
C-Cl  [CH2]N(C(=O)O)N(C)C + chlorine atom, [Cl]   329
C-H   [CH2]N(C)N(CCl)C(=O)O + hydrogen atom, [H]  400
C-H   CN(C)N([CH]Cl)C(=O)O + hydrogen atom, [H]   401
C-O   CN(C)N([C]=O)CCl + hydroxyl radical, [OH]   446
O-H   CN(C)N(CCl)C([O])=O + hydrogen atom, [H]    456

**CN(C)N(Oc1ccccc1)C(=O)O**

bond  radicals formed                                   bond dissociation enthalpy (kJ/mol)
N-O   CN(C)[N]C(=O)O + phenoxy radical, [O]c1ccccc1     80
N-N   C[N]C + O=C(O)[N]Oc1ccccc1                        228
C-N   CN(C)[N]Oc1ccccc1 + O=[C]O                        284
C-N   methyl radical, [CH3] + C[N]N(Oc1ccccc1)C(=O)O    289
C-O   CN(C)N([O])C(=O)O + phenyl radical, [c]1ccccc1    300
C-H   [CH2]N(C)N(Oc1ccccc1)C(=O)O + hydrogen atom, [H]  409
C-O   CN(C)N([C]=O)Oc1ccccc1 + hydroxyl radical, [OH]   453
O-H   CN(C)N(Oc1ccccc1)C([O])=O + hydrogen atom, [H]    455
C-H   CN(C)N(Oc1c[c]ccc1)C(=O)O + hydrogen atom, [H]    471
C-H   CN(C)N(Oc1cc[c]cc1)C(=O)O + hydrogen atom, [H]    476
C-H   CN(C)N(Oc1[c]cccc1)C(=O)O + hydrogen atom, [H]    476